A distorted molecule, calculated positions (nm) and forces (kJ/mol/nm, ±9). Atoms in the order of the SMILES, hydrogens last

FC(F)(F)O[C@H]1CCC=C1Br

Energy above the relaxed shape: 836.4 kJ/mol

atom x y z Fx Fy Fz
F1 0.2295 0.2024 0.0446 -1933 -1239 2366
C2 0.1448 0.1249 0.1695 16514 -18578 -13066
F3 0.2523 0.0700 0.2385 -1224 1466 -89
F4 0.0889 0.1998 0.2182 -12306 16088 10628
O5 0.0934 0.0111 0.1093 -1840 3872 -70
C6 -0.0206 0.0615 0.0192 -343 -6958 -129
C7 0.0193 -0.0028 -0.1367 6076 18495 4530
C8 -0.0414 -0.1081 -0.1483 -4746 -19027 -3084
C9 -0.1471 -0.1372 -0.0526 -701 -1870 1842
C10 -0.1346 -0.0543 0.0457 815 5405 1913
Br11 -0.2522 -0.0233 0.1941 532 -460 -388
H12 -0.0531 0.1587 0.0447 52 1068 -248
H13 0.1272 0.0180 -0.1251 -554 -511 -1108
H14 -0.0399 0.0835 -0.1847 1451 -893 -407
H15 -0.0802 -0.1302 -0.2455 -149 -25 -937
H16 0.0373 -0.2221 -0.1412 -1748 2966 -29
H17 -0.2019 -0.2269 -0.0172 104 199 -1724

Bond to hydrogen, length, relaxed length, force on H away from its neighbour:
C6–H12 0.1056 0.1088 907
C7–H13 0.1105 0.1086 -753
C7–H14 0.1151 0.1090 -1246
C8–H15 0.1070 0.1089 911
C8–H16 0.1387 0.1091 -3431
C9–H17 0.1109 0.1079 -763